**Heats of reaction (computed, isolated molecules, 298.15 K, ±4 kJ/mol)**

reaction: type; heat of reaction (kJ/mol); ΔG (kJ/mol)
C=CC(OCC=CSC)C(C)(C)C + Cl = C=CC(OCCC(Cl)SC)C(C)(C)C: addition of hydrogen chloride to the C=C bond; -64.4; -18.2
C=CC(OCC=CSC)C(C)(C)C + BrBr = C=CC(OCC(Br)C(Br)SC)C(C)(C)C: addition of bromine to the C=C bond; -110.6; -57.8
C=CC(OCC=CSC)C(C)(C)C + C=CC=C = CSC=CCOC(C1CC=CCC1)C(C)(C)C: Diels-Alder reaction with 1,3-butadiene; -148.6; -82.9
C=CC(OCC=CSC)C(C)(C)C + C = C=CC(C)OCC=CSC + CC(C)C: exchange of groups with methane; 21.3; 9.8
C=CC(OCC=CSC)C(C)(C)C + BrBr = CSC=CCOC(C(Br)CBr)C(C)(C)C: addition of bromine to the C=C bond; -104.6; -53.5
C=CC(OCC=CSC)C(C)(C)C + ClCl = C=CC(OC(Cl)C=CSC)C(C)(C)C + Cl: chlorination of a saturated carbon; -133.7; -131.2
C=CC(OCC=CSC)C(C)(C)C + OO = C=CC(OCC=CS(C)=O)C(C)(C)C + O: oxidation of the sulfur atom with hydrogen peroxide; -207.5; -202.5
C=CC(OCC=CSC)c1ccc(OC)cc1 + Cl = C=CC(OCC(Cl)CSC)c1ccc(OC)cc1: addition of hydrogen chloride to the C=C bond; -60.5; -14.7
C=CC(OCC=CSC)c1ccc(OC)cc1 + OO = C=CC(OCC=CS(C)=O)c1ccc(OC)cc1 + O: oxidation of the sulfur atom with hydrogen peroxide; -212.8; -206.0
C=CC(OCC=CSC)c1ccc(OC)cc1 + O[N+](=O)[O-] = C=CC(OCC=CSC)c1ccc(OC)c([N+](=O)[O-])c1 + O: nitration of the aromatic ring with nitric acid; -103.7; -98.5
C=CC(OCC=CSC)c1ccc(OC)cc1 + BrBr = COc1ccc(C(OCC=CSC)C(Br)CBr)cc1: addition of bromine to the C=C bond; -121.5; -71.1
C=CC(OCC=CSC)c1ccc(OC)cc1 + C = C=CC(OC)c1ccc(OC)cc1 + CC=CSC: exchange of groups with methane; 23.3; 5.6
C=CC(OCC=CSC)c1ccc(OC)cc1 + C=CC=C = COc1ccc(C(OCC=CSC)C2CC=CCC2)cc1: Diels-Alder reaction with 1,3-butadiene; -172.9; -109.7
C=CC(OCC=CSC)c1ccc(OC)cc1 + O[N+](=O)[O-] = C=CC(OCC=CSC)c1ccc(OC)cc1[N+](=O)[O-] + O: nitration of the aromatic ring with nitric acid; -119.8; -110.2
C=CC(OCC=CSC)c1ccc(OC)cc1 + O = COc1ccc(C(OCC=CSC)C(C)O)cc1: addition of water to the C=C bond; -68.2; -18.7
C=CC(OCC=C[N+](=O)[O-])C(F)F + BrBr = C=CC(OCC(Br)C(Br)[N+](=O)[O-])C(F)F: addition of bromine to the C=C bond; -88.7; -39.8
C=CC(OCC=C[N+](=O)[O-])C(F)F + BrBr = O=[N+]([O-])C=CCOC(C(F)F)C(Br)CBr: addition of bromine to the C=C bond; -102.0; -54.0
C=CC(OCC=C[N+](=O)[O-])C(F)F + C = C=CC(OCC)C(F)F + C=C[N+](=O)[O-]: exchange of groups with methane; 16.5; 3.9
C=CC(OCC=C[N+](=O)[O-])C(F)F + [H][H] = C=CC(OCCC[N+](=O)[O-])C(F)F: hydrogenation of the C=C bond; -131.0; -95.0
C=CC(OCC=C[N+](=O)[O-])C(F)F + [H][H] = CCC(OCC=C[N+](=O)[O-])C(F)F: hydrogenation of the C=C bond; -130.4; -96.1
C=CC(OCC=C[N+](=O)[O-])C(F)F + C=CC=C = O=[N+]([O-])C=CCOC(C(F)F)C1CC=CCC1: Diels-Alder reaction with 1,3-butadiene; -165.2; -103.3
C=CC(OCC=C[N+](=O)[O-])C(F)F + C=CC=C = C=CC(OCC1CC=CCC1[N+](=O)[O-])C(F)F: Diels-Alder reaction with 1,3-butadiene; -186.2; -125.1
C=CC(OCC=C[N+](=O)[O-])C(F)F + Br = C=CC(OCC(Br)C[N+](=O)[O-])C(F)F: addition of hydrogen bromide to the C=C bond; -70.6; -26.4
C=CC(OCC=C[N+](=O)[O-])OC(C)=O + C = C=CC(OC=O)OCC=C[N+](=O)[O-] + CC: exchange of groups with methane; 45.6; 44.6
C=CC(OCC=C[N+](=O)[O-])OC(C)=O + Cl = C=CC(OCCC(Cl)[N+](=O)[O-])OC(C)=O: addition of hydrogen chloride to the C=C bond; -56.0; -4.1
C=CC(OCC=C[N+](=O)[O-])OC(C)=O + 3 [H][H] = C=CC(OCC=CN)OC(C)=O + 2 O: reduction of the nitro group with hydrogen; -467.6; -450.4
C=CC(OCC=C[N+](=O)[O-])OC(C)=O + ClCl = C=CC(Cl)(OCC=C[N+](=O)[O-])OC(C)=O + Cl: chlorination of a saturated carbon; -110.8; -104.9
C=CC(OCC=C[N+](=O)[O-])OC(C)=O + Cl = CC(=O)OC(OCC=C[N+](=O)[O-])C(C)Cl: addition of hydrogen chloride to the C=C bond; -70.7; -24.6
C=CC(OCC=C[N+](=O)[O-])OC(C)=O + C = C=CC + CC(=O)OCOCC=C[N+](=O)[O-]: exchange of groups with methane; 20.6; 16.1
C=CC(OCC=C[N+](=O)[O-])OC(C)=O + C=CC=C = CC(=O)OC(OCC=C[N+](=O)[O-])C1CC=CCC1: Diels-Alder reaction with 1,3-butadiene; -169.6; -106.2
C=CC(OCC=C[N+](=O)[O-])OC(C)=O + ClCl = C=CC(OC(C)=O)OC(Cl)C=C[N+](=O)[O-] + Cl: chlorination of a saturated carbon; -128.5; -124.0
C=CC(OCC=C[Si](C)(C)C)C(F)F + C=CC=C = C[Si](C)(C)C=CCOC(C(F)F)C1CC=CCC1: Diels-Alder reaction with 1,3-butadiene; -163.3; -98.8
C=CC(OCC=C[Si](C)(C)C)C(F)F + Cl = CC(Cl)C(OCC=C[Si](C)(C)C)C(F)F: addition of hydrogen chloride to the C=C bond; -60.4; -16.3
C=CC(OCC=C[Si](C)(C)C)C(F)F + C = C=CC(OCC)C(F)F + C=C[Si](C)(C)C: exchange of groups with methane; 20.2; 6.0
C=CC(OCC=C[Si](C)(C)C)C(F)F + C = C=CCOCC=C[Si](C)(C)C + CC(F)F: exchange of groups with methane; 13.1; 0.2
C=CC(OCC=C[Si](C)(C)C)C(F)F + BrBr = C=CC(OCC(Br)C(Br)[Si](C)(C)C)C(F)F: addition of bromine to the C=C bond; -115.5; -63.4
C=CC(OCC=C[Si](C)(C)C)C(F)F + Br = C[Si](C)(C)C=CCOC(CCBr)C(F)F: addition of hydrogen bromide to the C=C bond; -83.1; -35.3
C=CC(OCC=C[Si](C)(C)C)C(F)F + O = C=CC(OCC(O)C[Si](C)(C)C)C(F)F: addition of water to the C=C bond; -49.7; -0.8
C=CC(OCC=C[Si](C)(C)C)C(F)F + ClCl = C=CC(OCC=C[Si](C)(C)C)C(F)(F)Cl + Cl: chlorination of a saturated carbon; -122.7; -118.7
C=CC(OCC=C[Si](C)(C)C)[N+](=O)[O-] + Br = C=CC(OCC(Br)C[Si](C)(C)C)[N+](=O)[O-]: addition of hydrogen bromide to the C=C bond; -71.3; -24.6
C=CC(OCC=C[Si](C)(C)C)[N+](=O)[O-] + C = C=C + CC(OCC=C[Si](C)(C)C)[N+](=O)[O-]: exchange of groups with methane; 12.2; 8.8
C=CC(OCC=C[Si](C)(C)C)[N+](=O)[O-] + [H][H] = C=CC(OCCC[Si](C)(C)C)[N+](=O)[O-]: hydrogenation of the C=C bond; -120.4; -84.5
C=CC(OCC=C[Si](C)(C)C)[N+](=O)[O-] + 3 [H][H] = C=CC(N)OCC=C[Si](C)(C)C + 2 O: reduction of the nitro group with hydrogen; -449.5; -435.9
C=CC(OCC=C[Si](C)(C)C)[N+](=O)[O-] + C = C=CC + C[Si](C)(C)C=CCOC[N+](=O)[O-]: exchange of groups with methane; 22.5; 11.7
C=CC(OCC=C[Si](C)(C)C)[N+](=O)[O-] + O = C[Si](C)(C)C=CCOC(CCO)[N+](=O)[O-]: addition of water to the C=C bond; -43.6; 4.5
C=CC(OCC=C[Si](C)(C)C)[N+](=O)[O-] + C=CC=C = C=CC(OCC1CC=CCC1[Si](C)(C)C)[N+](=O)[O-]: Diels-Alder reaction with 1,3-butadiene; -154.9; -89.8
C=CC(OCC=C[Si](C)(C)C)[N+](=O)[O-] + ClCl = C=CC(OCC=C[Si](C)(C)CCl)[N+](=O)[O-] + Cl: chlorination of a saturated carbon; -106.2; -102.8
C=CC(OCC=Cc1ccc(C#N)cc1)C(F)F + ClCl = C=CC(OCC=Cc1ccc(C#N)cc1Cl)C(F)F + Cl: chlorination of the aromatic ring; -115.1; -112.6
C=CC(OCC=Cc1ccc(C#N)cc1)C(F)F + O = C=CC(OCCC(O)c1ccc(C#N)cc1)C(F)F: addition of water to the C=C bond; -39.0; 9.7
C=CC(OCC=Cc1ccc(C#N)cc1)C(F)F + O[N+](=O)[O-] = C=CC(OCC=Cc1ccc(C#N)c([N+](=O)[O-])c1)C(F)F + O: nitration of the aromatic ring with nitric acid; -93.8; -88.6
C=CC(OCC=Cc1ccc(C#N)cc1)C(F)F + [H][H] = C=CC(OCCCc1ccc(C#N)cc1)C(F)F: hydrogenation of the C=C bond; -116.4; -80.0
C=CC(OCC=Cc1ccc(C#N)cc1)C(F)F + Br = C=CC(OCCC(Br)c1ccc(C#N)cc1)C(F)F: addition of hydrogen bromide to the C=C bond; -60.2; -12.7
C=CC(OCC=Cc1ccc(C#N)cc1)C(F)F + O = C=CC(OCC(O)Cc1ccc(C#N)cc1)C(F)F: addition of water to the C=C bond; -39.9; 6.5
C=CC(OCC=Cc1ccc(C#N)cc1)C(F)F + ClCl = C=CC(OCC=Cc1ccc(C#N)c(Cl)c1)C(F)F + Cl: chlorination of the aromatic ring; -114.9; -110.3
C=CC(OCC=Cc1ccc(C#N)cc1)C(F)F + Br = N#Cc1ccc(C=CCOC(CCBr)C(F)F)cc1: addition of hydrogen bromide to the C=C bond; -72.9; -24.6
C=CC(OCC=Cc1ccc(C)cc1)C1CCC1 + Cl = Cc1ccc(C=CCOC(CCCl)C2CCC2)cc1: addition of hydrogen chloride to the C=C bond; -63.2; -17.9
C=CC(OCC=Cc1ccc(C)cc1)C1CCC1 + Cl = Cc1ccc(C=CCOC(C(C)Cl)C2CCC2)cc1: addition of hydrogen chloride to the C=C bond; -69.2; -23.5
C=CC(OCC=Cc1ccc(C)cc1)C1CCC1 + C = C=CCOC(C=C)C1CCC1 + Cc1ccc(C)cc1: exchange of groups with methane; 31.1; 16.6
C=CC(OCC=Cc1ccc(C)cc1)C1CCC1 + ClCl = C=CC(OCC=Cc1ccc(C)cc1Cl)C1CCC1 + Cl: chlorination of the aromatic ring; -123.0; -119.8
C=CC(OCC=Cc1ccc(C)cc1)C1CCC1 + BrBr = Cc1ccc(C=CCOC(C(Br)CBr)C2CCC2)cc1: addition of bromine to the C=C bond; -116.3; -64.2
C=CC(OCC=Cc1ccc(C)cc1)C1CCC1 + O = C=CC(OCCC(O)c1ccc(C)cc1)C1CCC1: addition of water to the C=C bond; -39.8; 9.6
C=CC(OCC=Cc1ccc(C)cc1)C1CCC1 + C=CC=C = Cc1ccc(C=CCOC(C2CC=CCC2)C2CCC2)cc1: Diels-Alder reaction with 1,3-butadiene; -156.6; -93.1
C=CC(OCC=Cc1ccc(C)cc1)C1CCC1 + O[N+](=O)[O-] = C=CC(OCC=Cc1ccc(C)c([N+](=O)[O-])c1)C1CCC1 + O: nitration of the aromatic ring with nitric acid; -120.0; -109.3
C=CC(OCC=Cc1ccc(N)cc1)C1CCC1 + [H][H] = C=CC(OCC=Cc1ccc(N)cc1)C(C)CC: opening of the four-membered ring with hydrogen; -141.7; -114.0
C=CC(OCC=Cc1ccc(N)cc1)C1CCC1 + ClCl = C=CC(OCC=Cc1ccc(N)cc1Cl)C1CCC1 + Cl: chlorination of the aromatic ring; -118.5; -115.1
C=CC(OCC=Cc1ccc(N)cc1)C1CCC1 + O = C=CC(OCC(O)Cc1ccc(N)cc1)C1CCC1: addition of water to the C=C bond; -39.3; 9.0
C=CC(OCC=Cc1ccc(N)cc1)C1CCC1 + ClCl = C=CC(OCC=Cc1ccc(N)cc1)C1(Cl)CCC1 + Cl: chlorination of a saturated carbon; -135.6; -131.7
C=CC(OCC=Cc1ccc(N)cc1)C1CCC1 + Cl = Nc1ccc(C=CCOC(CCCl)C2CCC2)cc1: addition of hydrogen chloride to the C=C bond; -59.7; -12.7
C=CC(OCC=Cc1ccc(N)cc1)C1CCC1 + ClCl = C=CC(OCC=Cc1ccc(N)c(Cl)c1)C1CCC1 + Cl: chlorination of the aromatic ring; -127.5; -123.7
C=CC(OCC=Cc1ccc(N)cc1)C1CCC1 + BrBr = C=CC(OCC(Br)C(Br)c1ccc(N)cc1)C1CCC1: addition of bromine to the C=C bond; -111.9; -60.9
C=CC(OCC=Cc1ccc(N)cc1)C1CCC1 + [H][H] = C=CC(OCCCc1ccc(N)cc1)C1CCC1: hydrogenation of the C=C bond; -114.4; -77.6
C=CC(OCC=Cc1ccccc1)B(O)O + Cl = C=CC(OCCC(Cl)c1ccccc1)B(O)O: addition of hydrogen chloride to the C=C bond; -56.2; -9.5
C=CC(OCC=Cc1ccccc1)B(O)O + ClCl = C=CC(OCC=Cc1ccc(Cl)cc1)B(O)O + Cl: chlorination of the aromatic ring; -119.9; -116.0
C=CC(OCC=Cc1ccccc1)B(O)O + C = C=CC + OB(O)COCC=Cc1ccccc1: exchange of groups with methane; 17.2; 7.1
C=CC(OCC=Cc1ccccc1)B(O)O + Cl = OB(O)C(CCCl)OCC=Cc1ccccc1: addition of hydrogen chloride to the C=C bond; -62.2; -14.6
C=CC(OCC=Cc1ccccc1)B(O)O + C=CC=C = OB(O)C(OCC=Cc1ccccc1)C1CC=CCC1: Diels-Alder reaction with 1,3-butadiene; -162.7; -97.3
C=CC(OCC=Cc1ccccc1)B(O)O + [H][H] = CCC(OCC=Cc1ccccc1)B(O)O: hydrogenation of the C=C bond; -121.7; -85.4
C=CC(OCC=Cc1ccccc1)B(O)O + ClCl = C=CC(Cl)(OCC=Cc1ccccc1)B(O)O + Cl: chlorination of a saturated carbon; -131.2; -127.1
C=CC(OCC=Cc1ccccc1)B(O)O + O = OCCC(OCC=Cc1ccccc1)B(O)O: addition of water to the C=C bond; -39.0; 12.0
C=CC(OCC=Cc1cccs1)C(N)=O + BrBr = C=CC(OCC(Br)C(Br)c1cccs1)C(N)=O: addition of bromine to the C=C bond; -99.8; -49.2
C=CC(OCC=Cc1cccs1)C(N)=O + ClCl = C=CC(Cl)(OCC=Cc1cccs1)C(N)=O + Cl: chlorination of a saturated carbon; -115.9; -112.6
C=CC(OCC=Cc1cccs1)C(N)=O + O[N+](=O)[O-] = C=CC(OCC=Cc1cc([N+](=O)[O-])cs1)C(N)=O + O: nitration of the aromatic ring with nitric acid; -116.5; -110.0
C=CC(OCC=Cc1cccs1)C(N)=O + O = CC(O)C(OCC=Cc1cccs1)C(N)=O: addition of water to the C=C bond; -63.2; -12.9
C=CC(OCC=Cc1cccs1)C(N)=O + Br = C=CC(OCCC(Br)c1cccs1)C(N)=O: addition of hydrogen bromide to the C=C bond; -57.0; -9.5
C=CC(OCC=Cc1cccs1)C(N)=O + Cl = CC(Cl)C(OCC=Cc1cccs1)C(N)=O: addition of hydrogen chloride to the C=C bond; -75.7; -28.8
C=CC(OCC=Cc1cccs1)C(N)=O + ClCl = C=CC(OCC=Cc1sccc1Cl)C(N)=O + Cl: chlorination of the aromatic ring; -117.1; -113.8
C=CC(OCC=Cc1cccs1)C(N)=O + [H][H] = C=CC(OCCCc1cccs1)C(N)=O: hydrogenation of the C=C bond; -112.8; -74.2
C=CC(OCC=Cc1cccs1)c1ccccc1 + [H][H] = CCC(OCC=Cc1cccs1)c1ccccc1: hydrogenation of the C=C bond; -134.1; -100.1
C=CC(OCC=Cc1cccs1)c1ccccc1 + BrBr = BrCC(Br)C(OCC=Cc1cccs1)c1ccccc1: addition of bromine to the C=C bond; -126.1; -74.8
C=CC(OCC=Cc1cccs1)c1ccccc1 + Cl = C=CC(OCCC(Cl)c1cccs1)c1ccccc1: addition of hydrogen chloride to the C=C bond; -51.5; -7.4
C=CC(OCC=Cc1cccs1)c1ccccc1 + O[N+](=O)[O-] = C=CC(OCC=Cc1cc([N+](=O)[O-])cs1)c1ccccc1 + O: nitration of the aromatic ring with nitric acid; -121.9; -112.1
C=CC(OCC=Cc1cccs1)c1ccccc1 + [H][H] = C=CC(OCCCc1cccs1)c1ccccc1: hydrogenation of the C=C bond; -114.7; -77.0
C=CC(OCC=Cc1cccs1)c1ccccc1 + Br = BrCCC(OCC=Cc1cccs1)c1ccccc1: addition of hydrogen bromide to the C=C bond; -82.8; -36.3
C=CC(OCC=Cc1cccs1)c1ccccc1 + O = CC(O)C(OCC=Cc1cccs1)c1ccccc1: addition of water to the C=C bond; -62.1; -16.3
C=CC(OCC=Cc1cccs1)c1ccccc1 + O[N+](=O)[O-] = C=CC(OCC=Cc1cccs1)c1ccc([N+](=O)[O-])cc1 + O: nitration of the aromatic ring with nitric acid; -133.3; -125.5